# Conformers of C[Si](C)(C)C(=O)C(=O)S(C)(=O)=O (computed, isolated molecules, atoms numbered as in the SMILES, hydrogens last, from a machine-learned potential, ±0.1 kcal/mol)

| conformer | shape | energy above the lowest (kcal/mol) |
| --- | --- | --- |
| 1 | C1-Si2-C5-O6 2°; Si2-C5-C7-O8 1°; C5-C7-S9-C10 -180° | 0.00 |
| 2 | C1-Si2-C5-O6 -19°; Si2-C5-C7-O8 47°; C5-C7-S9-C10 -68° | 0.55 |
| 3 | C1-Si2-C5-O6 -138°; Si2-C5-C7-O8 -121°; C5-C7-S9-C10 167° | 0.64 |
| 4 | C1-Si2-C5-O6 165°; Si2-C5-C7-O8 88°; C5-C7-S9-C10 173° | 0.71 |